**Computed electron affinities of radicals (isolated molecules, 298.15 K, ±2 kJ/mol)**

radical	anion	electron affinity (kJ/mol)
[NH]N(B(O)OC(N)=O)c1cnns1	[NH-]N(B(O)OC(N)=O)c1cnns1	148.0
NC(=O)Oc1cc(C([O])=O)n[nH]1	NC(=O)Oc1cc(C(=O)[O-])n[nH]1	341.1
[NH]C(=O)Nc1nnno1	[NH-]C(=O)Nc1nnno1	365.3
NC(=O)Nc1nc(Cl)nnc1[O]	NC(=O)Nc1nc(Cl)nnc1[O-]	372.8
NC(=O)OB([O])N(N)c1cnns1	NC(=O)OB([O-])N(N)c1cnns1	379.4
NC(=O)[N]c1nc(Cl)nnc1O	NC(=O)[N-]c1nc(Cl)nnc1O	380.0
[NH]C(=O)OB(O)N(N)c1cnns1	[NH-]C(=O)OB(O)N(N)c1cnns1	393.4
[NH]C(=O)OB(O)c1nnsc1N=Cc1cccc(Cl)c1	[NH-]C(=O)OB(O)c1nnsc1N=Cc1cccc(Cl)c1	393.7
NC(=O)[N]c1nnno1	NC(=O)[N-]c1nnno1	394.0
NC(=O)OC1=CC(C(=O)O)=N[N]1	NC(=O)Oc1cc(C(=O)O)n[n-]1	396.5
[NH]C(=O)Oc1cc(C(=O)O)n[nH]1	[NH-]C(=O)Oc1cc(C(=O)O)n[nH]1	403.7
NC(=O)OB([O])c1nnsc1N=Cc1cccc(Cl)c1	NC(=O)OB([O-])c1nnsc1N=Cc1cccc(Cl)c1	426.9
[NH]C(=O)Nc1nc(Cl)nnc1O	[NH-]C(=O)Nc1nc(Cl)nnc1O	427.2